Conformers, calculated (gas phase, atoms numbered as in the SMILES, hydrogens last, from a machine-learned potential, ±0.4 kJ/mol)

**O=C(Nc1ncoc1CCO)O[C@@H](F)c1nnn[nH]1**

conformer,shape,relative energy (kJ/mol)
1,O1-C2-N3-C4 173°; C2-N3-C4-N5 -40°; O7-C8-C9-C10 -101°; C8-C9-C10-O11 -63°; C9-C10-O11-H26 177°; hydrogen bond N3-H···O11 2.10 Å; hydrogen bond N19-H···N5 1.96 Å,0.0
2,O1-C2-N3-C4 178°; C2-N3-C4-N5 -125°; O7-C8-C9-C10 40°; C8-C9-C10-O11 53°; C9-C10-O11-H26 -77°; hydrogen bond N19-H···O11 1.80 Å,1.3
3,O1-C2-N3-C4 -1°; C2-N3-C4-N5 148°; O7-C8-C9-C10 95°; C8-C9-C10-O11 63°; C9-C10-O11-H26 -179°,22.3

**C#CCC/C(F)=N/O**

conformer,shape,relative energy (kJ/mol)
1,C2-C3-C4-C5 -177°; C3-C4-C5-F6 63°; C5-N7-O8-H14 179°,0.0
2,C2-C3-C4-C5 -63°; C3-C4-C5-F6 -59°; C5-N7-O8-H14 179°,1.0
3,C2-C3-C4-C5 -65°; C3-C4-C5-F6 76°; C5-N7-O8-H14 179°,5.9
4,C2-C3-C4-C5 -177°; C3-C4-C5-F6 64°; C5-N7-O8-H14 0°,8.6
5,C2-C3-C4-C5 -59°; C3-C4-C5-F6 -57°; C5-N7-O8-H14 1°,9.2

**C#CCC/C(F)=N\O**

conformer,shape,relative energy (kJ/mol)
1,C2-C3-C4-C5 -179°; C3-C4-C5-F6 76°; C5-N7-O8-H14 -178°,0.0
2,C2-C3-C4-C5 -62°; C3-C4-C5-F6 -56°; C5-N7-O8-H14 -178°,1.2
3,C2-C3-C4-C5 -61°; C3-C4-C5-F6 102°; C5-N7-O8-H14 -178°,1.8
4,C2-C3-C4-C5 180°; C3-C4-C5-F6 1°; C5-N7-O8-H14 180°,3.8

**CP(C)[C@@H](CO)c1n[nH]nc1CO[C@@H]1CC[C@@H]2CCCC[C@@H]2C1**

conformer,shape,relative energy (kJ/mol)
1,C1-P2-C4-C5 -66°; P2-C4-C5-O6 60°; C4-C5-O6-H33 59°; P2-C4-C7-N8 -102°; N10-C11-C12-O13 -119°; O13 on C14 equatorial; C18 on C17 axial; C21 on C22 equatorial; C16 on C17 equatorial; C23 on C22 axial; hydrogen bond O6-H···N8 2.13 Å,0.0
2,C1-P2-C4-C5 154°; P2-C4-C5-O6 -171°; C4-C5-O6-H33 -46°; P2-C4-C7-N8 82°; N10-C11-C12-O13 -119°; O13 on C14 equatorial; C18 on C17 axial; C21 on C22 equatorial; C16 on C17 equatorial; C23 on C22 axial,4.7
3,C1-P2-C4-C5 -163°; P2-C4-C5-O6 -161°; C4-C5-O6-H33 -171°; P2-C4-C7-N8 -71°; N10-C11-C12-O13 119°; O13 on C14 equatorial; C18 on C17 axial; C21 on C22 equatorial; C16 on C17 equatorial; C23 on C22 axial,10.6
4,C1-P2-C4-C5 -166°; P2-C4-C5-O6 -169°; C4-C5-O6-H33 14°; P2-C4-C7-N8 -56°; N10-C11-C12-O13 -119°; hydrogen bond O6-H···O13 1.96 Å,24.4
5,C1-P2-C4-C5 167°; P2-C4-C5-O6 169°; C4-C5-O6-H33 -83°; P2-C4-C7-N8 104°; N10-C11-C12-O13 105°; hydrogen bond O6-H···O13 2.02 Å,28.2

**FC(F)(F)c1nc(C2CC2)c[nH]1**

conformer,shape,relative energy (kJ/mol)
1,F1-C2-C5-N6 -61°; N6-C7-C8-C9 -145°,0.0
2,F1-C2-C5-N6 61°; N6-C7-C8-C9 112°,1.9
3,F1-C2-C5-N6 -1°; N6-C7-C8-C9 -43°,4.9

**CCCC(=O)O[C@@H](C)CCc1ccccc1**

conformer,shape,relative energy (kJ/mol)
1,C1-C2-C3-C4 -65°; C2-C3-C4-O5 98°; C3-C4-O6-C7 178°; C4-O6-C7-C8 80°; O6-C7-C9-C10 59°,0.0
2,C1-C2-C3-C4 178°; C2-C3-C4-O5 -6°; C3-C4-O6-C7 177°; C4-O6-C7-C8 83°; O6-C7-C9-C10 57°,0.5
3,C1-C2-C3-C4 -70°; C2-C3-C4-O5 -13°; C3-C4-O6-C7 175°; C4-O6-C7-C8 162°; O6-C7-C9-C10 -52°,1.3
4,C1-C2-C3-C4 -70°; C2-C3-C4-O5 -18°; C3-C4-O6-C7 177°; C4-O6-C7-C8 83°; O6-C7-C9-C10 63°,2.2
5,C1-C2-C3-C4 62°; C2-C3-C4-O5 -142°; C3-C4-O6-C7 174°; C4-O6-C7-C8 159°; O6-C7-C9-C10 -56°,3.7